Computed conformers of C(=N/[C@H]1CCSc2ccccc2C1)/[C@H]1CN1 (isolated molecules, atoms numbered as in the SMILES, hydrogens last, ±0.004 eV):

conformer: shape | energy above the lowest (eV)
- 1: C1-N2-C3-C4 132°; N2-C1-C14-C15 153° | 0.000
- 2: C1-N2-C3-C4 120°; N2-C1-C14-C15 152° | 0.002
- 3: C1-N2-C3-C4 154°; N2-C1-C14-C15 137° | 0.040
- 4: C1-N2-C3-C4 106°; N2-C1-C14-C15 -127° | 0.083